A relaxed molecule: calculated positions (Å); atoms in the order of the SMILES, hydrogens last

C=C[C@@H](C)OC(=O)CCOC

25
C=C[C@@H](C)OC(=O)CCOC
C -1.967 -0.163 3.129
C -1.855 0.822 2.241
C -1.841 0.599 0.762
C -2.850 1.458 0.034
O -0.544 0.985 0.239
C 0.414 0.046 0.300
O 0.245 -1.072 0.715
C 1.736 0.578 -0.194
C 2.482 -0.478 -0.971
O 1.765 -0.717 -2.162
C 2.291 -1.813 -2.872
H -2.031 -1.193 2.809
H -1.984 0.037 4.190
H -1.768 1.853 2.566
H -1.989 -0.457 0.546
H -3.856 1.202 0.362
H -2.778 1.304 -1.040
H -2.674 2.512 0.247
H 1.576 1.465 -0.803
H 2.316 0.868 0.684
H 3.498 -0.139 -1.203
H 2.549 -1.397 -0.379
H 3.331 -1.635 -3.162
H 2.245 -2.726 -2.272
H 1.689 -1.940 -3.767